Isomers, computed (isolated molecules, 298.15 K, from a machine-learned potential, ±0.3 kcal/mol):

**C7H14O**

isomer	ΔH relative to the lowest isomer listed (kcal/mol)
CC(C)(C)[C@]1(C)CO1	12.2
COC1(C)CCCC1	0.8
CC(C)[C@H]1CCOC1	0.0

**C9H18N2**

isomer	ΔH relative to the lowest isomer listed (kcal/mol)
CN[C@]12CCNCC[C@@H]1CC2	0.3
CN[C@]12CCNCC[C@H]1CC2	0.0